Electron affinities of radicals (computed, isolated molecules, 298.15 K, ±0.5 kcal/mol)

radical,anion,electron affinity (kcal/mol)
CC#CC1O[C]1C#N,CC#CC1O[C-]1C#N,45.4